# Electron affinities of radicals, computed (gas phase, 298.15 K, machine-learned potential, ±0.4 kcal/mol)

{"radical": "N[C](CS)C(=O)O", "anion": "N[C-](CS)C(=O)O", "electron_affinity_kcal_per_mol": 32.6}
{"radical": "[NH]C(CO)C(F)(F)F", "anion": "[NH-]C(CO)C(F)(F)F", "electron_affinity_kcal_per_mol": 46.9}
{"radical": "NC(C[O])C(F)(F)F", "anion": "NC(C[O-])C(F)(F)F", "electron_affinity_kcal_per_mol": 57.0}
{"radical": "NC(C[O])OC(F)(F)F", "anion": "NC(C[O-])OC(F)(F)F", "electron_affinity_kcal_per_mol": 58.7}
{"radical": "NC(C[S])C(=O)O", "anion": "NC(C[S-])C(=O)O", "electron_affinity_kcal_per_mol": 63.4}
{"radical": "NC(CS)C([O])=O", "anion": "NC(CS)C(=O)[O-]", "electron_affinity_kcal_per_mol": 88.0}